**Bond dissociation enthalpy by substituent (computed, isolated molecules, 298.15 K, from a machine-learned potential, ±0.02 eV)**

substituent	molecule	product	bond dissociation enthalpy (eV)
carbamoyl	NCc1ccc(C(N)=O)nn1	NCc1[c]cc(C(N)=O)nn1 + [H]	4.854
amino	NCc1ccc(N)nn1	NCc1[c]cc(N)nn1 + [H]	4.823
acetyl	CC(=O)c1ccc(CN)nn1	CC(=O)c1c[c]c(CN)nn1 + [H]	4.837
hydroxy	NCc1ccc(O)nn1	NCc1[c]cc(O)nn1 + [H]	4.853
H	NCc1cccnn1	NCc1[c]ccnn1 + [H]	4.817
tert-butyl	CC(C)(C)c1ccc(CN)nn1	CC(C)(C)c1c[c]c(CN)nn1 + [H]	4.810
hydroxymethyl	NCc1ccc(CO)nn1	NCc1[c]cc(CO)nn1 + [H]	4.852
vinyl	C=Cc1ccc(CN)nn1	C=Cc1c[c]c(CN)nn1 + [H]	4.819
cyano	N#Cc1ccc(CN)nn1	N#Cc1c[c]c(CN)nn1 + [H]	4.876
bromo	NCc1ccc(Br)nn1	NCc1[c]cc(Br)nn1 + [H]	4.841
nitro	NCc1ccc([N+](=O)[O-])nn1	NCc1[c]cc([N+](=O)[O-])nn1 + [H]	4.895
carboxy	NCc1ccc(C(=O)O)nn1	NCc1[c]cc(C(=O)O)nn1 + [H]	4.889

substituent	molecule	product	bond dissociation enthalpy (eV)
aminomethyl	C=C(C)CCCN	C=C(C)C[CH]CN + [H]	4.298
H	C=C(C)CC	[CH2]CC(=C)C + [H]	4.406
carboxy	C=C(C)CCC(=O)O	C=C(C)C[CH]C(=O)O + [H]	4.104
bromo	C=C(C)CCBr	C=C(C)C[CH]Br + [H]	4.278
silyl	C=C(C)CC[SiH3]	C=C(C)C[CH][SiH3] + [H]	4.224
amino	C=C(C)CCN	C=C(C)C[CH]N + [H]	3.952

substituent	molecule	product	bond dissociation enthalpy (eV)
H	CC(=O)N1CCNCC1	CC(=O)N1C[CH]NCC1 + [H]	4.015
cyano	CC(=O)N1CCN(C#N)CC1	CC(=O)N1C[CH]N(C#N)CC1 + [H]	4.138
ethyl	CCN1CCN(C(C)=O)CC1	CCN1[CH]CN(C(C)=O)CC1 + [H]	4.024
carboxy	CC(=O)N1CCN(C(=O)O)CC1	CC(=O)N1C[CH]N(C(=O)O)CC1 + [H]	4.118
methoxy	CON1CCN(C(C)=O)CC1	CON1[CH]CN(C(C)=O)CC1 + [H]	4.156
dimethylamino	CC(=O)N1CCN(N(C)C)CC1	CC(=O)N1C[CH]N(N(C)C)CC1 + [H]	4.027
methylthio	CSN1CCN(C(C)=O)CC1	CSN1[CH]CN(C(C)=O)CC1 + [H]	4.051
acetoxy	CC(=O)ON1CCN(C(C)=O)CC1	CC(=O)ON1[CH]CN(C(C)=O)CC1 + [H]	4.197
amino	CC(=O)N1CCN(N)CC1	CC(=O)N1C[CH]N(N)CC1 + [H]	4.061
methoxycarbonyl	COC(=O)N1CCN(C(C)=O)CC1	COC(=O)N1[CH]CN(C(C)=O)CC1 + [H]	4.088
cyclopropyl	CC(=O)N1CCN(C2CC2)CC1	CC(=O)N1C[CH]N(C2CC2)CC1 + [H]	4.187
aminomethyl	CC(=O)N1CCN(CN)CC1	CC(=O)N1C[CH]N(CN)CC1 + [H]	4.053